**Bond strengths, computed (gas phase, 298.15 K, some bonds left out, ±0.5 kcal/mol)**

C#CCC(=O)OCCl

| bond | radicals formed | bond dissociation enthalpy (kcal/mol) |
| --- | --- | --- |
| C-H | [C]#CCC(=O)OCCl + [H] | 133.9 |
| C-C | [C]#C + [CH2]C(=O)OCCl | 118.0 |
| C-H | C#CCC(=O)O[CH]Cl + [H] | 98.8 |
| C-O | C#CC[C]=O + [O]CCl | 95.8 |
| C-H | C#C[CH]C(=O)OCCl + [H] | 86.9 |
| C-O | C#CCC([O])=O + [CH2]Cl | 86.0 |
| C-Cl | C#CCC(=O)O[CH2] + [Cl] | 82.2 |
| C-C | C#C[CH2] + O=[C]OCCl | 80.2 |

O=C1CC(O)C(=O)N1

| bond | radicals formed | bond dissociation enthalpy (kcal/mol) |
| --- | --- | --- |
| O-H | [O]C1CC(=O)NC1=O + [H] | 109.2 |
| C-H | O=C1[CH]C(O)C(=O)N1 + [H] | 97.5 |
| C-O | O=C1[CH]CC(=O)N1 + [OH] | 88.6 |
| C-H | O=C1C[C](O)C(=O)N1 + [H] | 84.0 |